A relaxed molecule: calculated positions (Å); atoms in no particular order

H1: at (-0.272, 1.755, 2.386)
H2: at (-2.082, -0.490, 0.028)
H3: at (-3.038, 0.823, 1.930)
H4: at (-0.717, 0.039, 2.335)
C5: at (1.760, -1.169, -2.068)
H6: at (0.850, 0.715, -2.035)
H7: at (-2.285, 1.009, -0.913)
O8: at (1.893, 0.371, 0.379)
H9: at (3.462, -2.553, -2.645)
H10: at (-2.414, 2.320, 1.214)
C11: at (-0.782, 0.990, 1.807)
C12: at (-1.877, 0.579, -0.001)
C13: at (2.670, -1.907, -2.357)
C14: at (0.690, -0.280, -1.622)
H15: at (-0.272, -0.650, -1.974)
H16: at (-0.083, 1.816, -0.068)
H17: at (0.990, -2.165, 0.061)
C18: at (-0.391, 0.844, 0.321)
H19: at (0.506, -1.464, 1.454)
C20: at (0.659, -0.170, -0.090)
C21: at (-2.231, 1.255, 1.343)
N22: at (0.364, -1.473, 0.454)
H23: at (2.602, -0.198, 0.059)

Bonds of each atom but hydrogen, with their lengths:
C5: C13 1.207, C14 1.461
O8: C20 1.427, H23 0.964
C11: H1 1.087, H4 1.090, C18 1.544, C21 1.544
C12: H2 1.089, H7 1.088, C18 1.543, C21 1.546
C13: C5 1.207, H9 1.062
C14: C5 1.461, H6 1.089, H15 1.089, C20 1.536
C18: C11 1.544, C12 1.543, H16 1.091, C20 1.516
C20: O8 1.427, C14 1.536, C18 1.516, N22 1.442
C21: H3 1.087, H10 1.088, C11 1.544, C12 1.546
N22: H17 1.013, H19 1.010, C20 1.442

Triple bond: C5#C13

SMILES: C#CC[C@@](N)(O)C1CCC1

Atoms in the order of the SMILES: C13, C5, C14, C20, N22, O8, C18, C11, C21, C12